Computed conformers (isolated molecules, atoms numbered as in the SMILES, hydrogens last, ±0.004 eV):

**NCc1nocc1CC(=O)[C@H]1C[C@@H]2CCCC[C@H]2O1**

conformer	shape	relative energy (eV)
1	H20-N1-C2-C3 170°; N1-C2-C3-N4 87°; C6-C7-C8-C9 -124°; C7-C8-C9-O10 -105°; C8-C9-C11-C12 -125°; C12 on C13 equatorial; O19 on C18 equatorial	0.000
2	H20-N1-C2-C3 69°; N1-C2-C3-N4 -136°; C6-C7-C8-C9 -131°; C7-C8-C9-O10 14°; C8-C9-C11-C12 -149°; C12 on C13 equatorial; O19 on C18 equatorial	0.013
3	H20-N1-C2-C3 70°; N1-C2-C3-N4 -115°; C6-C7-C8-C9 -103°; C7-C8-C9-O10 -86°; C8-C9-C11-C12 -147°; C12 on C13 equatorial; O19 on C18 equatorial	0.015
4	H20-N1-C2-C3 -52°; N1-C2-C3-N4 -82°; C6-C7-C8-C9 117°; C7-C8-C9-O10 -4°; C8-C9-C11-C12 -103°; C12 on C13 equatorial; O19 on C18 equatorial; hydrogen bond N1-H···O10 2.19 Å	0.035
5	H20-N1-C2-C3 -54°; N1-C2-C3-N4 -3°; C6-C7-C8-C9 -116°; C7-C8-C9-O10 0°; C8-C9-C11-C12 -149°; C12 on C13 equatorial; O19 on C18 equatorial	0.087

**NCc1nocc1CC(=O)[C@H]1C[C@@H]2CCCC[C@@H]2O1**

conformer	shape	relative energy (eV)
1	H20-N1-C2-C3 -92°; N1-C2-C3-N4 -135°; C6-C7-C8-C9 -120°; C7-C8-C9-O10 -104°; C8-C9-C11-C12 -110°; C12 on C13 equatorial; O19 on C18 axial; hydrogen bond N1-H···O10 2.23 Å	0.000
2	H20-N1-C2-C3 150°; N1-C2-C3-N4 -135°; C6-C7-C8-C9 -120°; C7-C8-C9-O10 -104°; C8-C9-C11-C12 -120°; C12 on C13 equatorial; O19 on C18 axial; hydrogen bond N1-H···O10 2.24 Å	0.001
3	H20-N1-C2-C3 -58°; N1-C2-C3-N4 137°; C6-C7-C8-C9 -97°; C7-C8-C9-O10 6°; C8-C9-C11-C12 -120°; C12 on C13 equatorial; O19 on C18 axial	0.030
4	H20-N1-C2-C3 61°; N1-C2-C3-N4 0°; C6-C7-C8-C9 -104°; C7-C8-C9-O10 -93°; C8-C9-C11-C12 -142°; C12 on C13 equatorial; O19 on C18 axial	0.036

**C#Cc1oc(C#N)c(CCO)c1Br**

conformer	shape	relative energy (eV)
1	C5-C8-C9-C10 -89°; C8-C9-C10-O11 58°; C9-C10-O11-H19 65°	0.000
2	C5-C8-C9-C10 5°; C8-C9-C10-O11 66°; C9-C10-O11-H19 -134°	0.026
3	C5-C8-C9-C10 -98°; C8-C9-C10-O11 -176°; C9-C10-O11-H19 -177°	0.028
4	C5-C8-C9-C10 -87°; C8-C9-C10-O11 -55°; C9-C10-O11-H19 -62°	0.029

**C1CO[C@H]2CNC[C@H]3COC[C@H]3C[C@@H]2C1**

conformer	shape	relative energy (eV)
1	C5 on C4 equatorial; C13 on C14 equatorial	0.000
2	C5 on C4 equatorial; C13 on C14 equatorial	0.073
3	C5 on C4 equatorial; C13 on C14 equatorial	0.164
4	differs in other angles	0.249

**C1CO[C@H]2CNC[C@H]3COC[C@@H]3C[C@H]2C1**

conformer	shape	relative energy (eV)
1	C5 on C4 equatorial; C13 on C14 axial	0.000
2	differs in other angles	0.085
3	differs in other angles	0.092
4	differs in other angles	0.112
5	differs in other angles	0.186

**CC(C)(C)[C@H]1CN([N+](=O)[O-])CCO1**

conformer	shape	relative energy (eV)
1	C1-C2-C5-C6 58°; C6-N7-N8-O9 158°	0.000
2	C1-C2-C5-C6 59°; C6-N7-N8-O9 26°	0.026
3	C1-C2-C5-C6 61°; C6-N7-N8-O9 23°	0.227
4	C1-C2-C5-C6 180°; C6-N7-N8-O9 168°	0.240